**Geometry, computed (isolated molecules, Å, at the energy minimum)**

N#Cc1c(CNCCO)ccc2cc3c(cc12)CCO3, C16H16N2O2

Rotational constants (GHz): 0.793, 0.160, 0.149

36
C16H16N2O2
H -3.122 -1.548 -1.571
H 5.414 3.478 0.464
H -2.439 -0.672 1.518
C 2.579 2.554 -0.420
H -2.969 -2.676 2.888
O -4.733 -3.094 1.885
C -0.929 1.741 -1.226
N -2.572 -2.393 0.241
C 4.531 1.458 0.299
C 0.551 -2.093 -0.327
C -3.763 -2.168 2.327
C 0.052 -0.787 -0.641
H 0.901 3.737 -1.017
H -1.315 2.726 -1.456
H -4.351 -3.503 1.100
C 0.429 1.618 -0.849
N 0.943 -3.151 -0.058
H -1.749 -2.644 -1.640
C 3.095 1.276 -0.107
C -1.751 0.645 -1.303
C 1.278 2.752 -0.781
C -3.156 -1.420 1.158
H -4.258 -1.475 3.005
H 5.203 0.729 -0.148
H 4.629 1.395 1.384
O 3.514 3.530 -0.304
H -3.949 -0.894 0.622
H 2.680 -0.813 0.069
C -1.276 -0.649 -1.010
C 4.801 2.881 -0.203
C -2.205 -1.843 -1.058
C 0.937 0.324 -0.549
C 2.298 0.171 -0.169
H -2.787 0.765 -1.593
H -1.760 -2.825 0.667
H 5.248 2.869 -1.198

C[C@@H]1CO[C@H](S(C)(=O)=O)C[C@@H]1OC(F)(F)F, C8H13F3O4S

Rotational constants (GHz): 0.950, 0.246, 0.222

29
C8H13F3O4S
F -1.021 -0.020 3.936
H 0.489 -0.476 1.890
H -1.887 1.206 -0.665
C -0.238 -1.041 -0.046
C -1.394 -1.101 3.234
C 2.182 -0.227 -3.311
H 1.868 -0.626 -0.387
H 0.587 2.718 -0.010
O -1.548 -0.842 1.933
H -0.495 1.697 2.019
H -2.707 1.178 0.900
H 2.231 -0.646 -4.314
H 1.588 1.491 0.792
C 0.659 1.661 0.233
C 0.893 -0.402 -0.840
C -0.547 1.205 1.045
O 1.377 -2.492 -2.293
H -1.163 -0.974 -0.619
O 0.732 0.981 -1.017
H 3.126 -0.368 -2.794
H -0.017 -2.091 0.133
H -1.953 2.663 0.318
C -0.389 -0.296 1.266
F -2.545 -1.531 3.715
F -0.465 -2.037 3.466
S 0.927 -1.144 -2.480
C -1.854 1.579 0.357
O -0.326 -0.881 -3.120
H 1.889 0.817 -3.340

C[C@@H]1CO[C@H](S(C)(=O)=O)C[C@H]1OC(F)(F)F, C8H13F3O4S

Rotational constants (GHz): 0.810, 0.315, 0.265

29
C8H13F3O4S
C -1.207 3.159 -1.650
C -1.449 0.854 -0.084
H -0.660 4.090 -1.781
F 2.708 -1.317 2.101
H -2.465 1.200 0.108
H -0.772 0.697 1.953
F 1.305 -0.205 3.280
O -1.490 0.157 -1.296
O -0.800 3.183 0.928
O 0.871 2.066 -0.534
H -1.076 2.508 -2.508
S -0.496 2.392 -0.228
H 1.659 -3.002 -0.149
F 1.559 -2.319 3.623
C 0.303 -0.758 0.761
H 2.178 -1.616 -1.108
C 1.354 -2.308 -0.928
H -2.257 3.358 -1.459
H 1.180 -2.876 -1.841
H -0.720 -2.252 -0.342
H 1.172 -0.107 0.660
C -0.310 -0.588 -1.618
C 0.101 -1.551 -0.516
O 0.534 -1.707 1.829
H -0.568 -1.136 -2.522
C -0.945 0.039 1.102
H -1.730 -0.668 1.372
H 0.513 0.095 -1.840
C 1.507 -1.387 2.687

N#CC#Cc1ccccc1, C9H5N

Rotational constants (GHz): 5.706, 0.571, 0.519

15
C9H5N
C -0.068 0.293 -0.025
C -0.845 4.214 -0.340
H -1.632 -0.069 1.400
H -1.133 -2.486 1.596
C 0.495 -2.422 0.197
H 1.557 0.360 -1.427
C -0.349 1.687 -0.134
H 0.715 -3.476 0.285
N -1.068 5.350 -0.435
C -0.545 -1.865 0.936
C 1.252 -1.623 -0.655
H 2.058 -2.055 -1.228
C -0.829 -0.512 0.829
C -0.582 2.872 -0.229
C 0.975 -0.269 -0.769

C[C@@H]1CC[C@@]2(C(F)F)CC[C@@H]2C[C@H]1O, C11H18F2O

Rotational constants (GHz): 1.047, 0.516, 0.464

32
C11H18F2O
H 1.059 1.352 1.392
C 0.145 -1.303 0.692
H -1.323 -2.804 1.305
C -0.019 1.163 1.342
H -1.584 -0.772 -0.401
C -0.527 1.696 -0.014
C 1.653 -1.304 0.605
H 0.281 -3.527 1.069
H -0.740 -0.097 -2.526
H -1.570 1.399 -0.160
H 0.149 -3.073 -1.378
F 2.177 -1.710 1.798
C -0.314 -0.292 1.728
H -1.394 -0.415 1.844
H -0.454 1.791 2.122
C -0.013 -0.217 -1.721
O 0.166 2.019 -2.366
H -1.614 -3.064 -1.162
H 0.135 -0.498 2.701
C -0.584 -1.127 -0.661
H 0.556 2.875 -2.182
H -0.913 3.679 -0.839
C -0.402 -2.755 0.726
C 0.312 1.194 -1.213
C -0.479 3.222 0.048
H 0.553 3.571 0.153
H -1.033 3.585 0.912
H 2.091 -0.334 0.375
C -0.672 -2.661 -0.798
F 2.113 -2.182 -0.331
H 1.363 1.237 -0.893
H 0.883 -0.649 -2.167

C[C@@H]1CC[C@@]2(C(F)F)CC[C@H]2C[C@@H]1O, C11H18F2O

Rotational constants (GHz): 1.089, 0.511, 0.445

32
C11H18F2O
H 2.516 0.897 0.503
C -0.900 1.154 -0.259
H 1.168 0.631 1.592
H -0.161 -3.909 0.943
H -1.698 3.246 -0.022
C 1.502 0.494 0.559
H 1.164 3.109 0.835
H 1.578 -3.623 0.879
C -0.969 2.557 0.397
H -1.715 -2.126 0.462
C 1.573 -0.999 0.260
H -1.131 2.483 1.471
F -1.116 2.208 -2.370
H -1.160 0.160 1.615
H 0.595 -3.521 -0.590
F -2.895 1.272 -1.526
C 0.510 2.797 0.021
H -0.914 -1.474 -0.944
C 0.372 -1.818 0.739
C -1.441 -0.001 0.572
H -1.330 0.244 -2.200
C 0.647 1.311 -0.393
C -0.970 -1.394 0.145
O 1.783 -1.129 -1.145
H -2.531 0.046 0.543
H 2.448 -1.396 0.789
C 0.615 -3.302 0.479
H 1.012 1.161 -1.407
H 2.036 -2.036 -1.327
H 0.321 -1.670 1.824
C -1.540 1.146 -1.626
H 0.628 3.482 -0.814